Geometry and vibrations, calculated (gas phase, Å, at the energy minimum):

CCc1ccccc1/C(C)=N/c1cnnnc1, C13H14N4:

31
C13H14N4
C 0.3357 -1.0986 2.6957
C -0.3748 0.1690 2.2244
C -1.4360 -0.1246 1.1956
C -2.6930 -0.5155 1.6644
C -3.7403 -0.8203 0.8078
C -3.5564 -0.7151 -0.5655
C -2.3269 -0.3033 -1.0536
C -1.2540 -0.0260 -0.1961
C 0.0329 0.3589 -0.8266
C -0.0274 1.1805 -2.0908
N 1.1255 -0.0350 -0.2875
C 2.3587 0.2447 -0.8646
C 3.2312 1.1893 -0.3408
N 4.4372 1.4081 -0.8618
N 4.8521 0.7041 -1.9029
N 4.0866 -0.2349 -2.4339
C 2.8735 -0.4708 -1.9375
H 0.8494 -1.5742 1.8633
H -0.3803 -1.8078 3.1110
H 1.0681 -0.8646 3.4676
H -0.8614 0.6462 3.0772
H 0.3571 0.8713 1.8330
H -2.8447 -0.5766 2.7348
H -4.6959 -1.1269 1.2093
H -4.3618 -0.9424 -1.2487
H -2.1895 -0.2146 -2.1222
H 0.9006 1.7246 -2.2452
H -0.8561 1.8830 -2.0487
H -0.1821 0.5361 -2.9576
H 2.9641 1.7956 0.5145
H 2.3079 -1.2602 -2.4148

Vibrational wavenumbers, cm⁻¹: 14, 45, 56, 58, 109, 114, 141, 153, 196, 219, 231, 262, 323, 356, 380, 403, 474, 480, 503, 535, 562, 590, 596, 666, 676, 729, 766, 773, 784, 792, 808, 856, 889, 935, 953, 963, 970, 987, 994, 1004, 1043, 1051, 1068, 1082, 1086, 1093, 1098, 1160, 1182, 1202, 1225, 1261, 1272, 1317, 1329, 1346, 1359, 1389, 1392, 1406, 1407, 1480, 1487, 1494, 1494, 1502, 1515, 1531, 1548, 1594, 1619, 1651, 1698, 3040, 3047, 3047, 3106, 3121, 3121, 3136, 3151, 3170, 3186, 3187, 3188, 3197, 3210
Zero-point energy: 6.796 eV
Entropy at 298.15 K (vibrations below 60 cm^-1 counted as 60): 523.5 J/(mol K)
Rotational constants (GHz): 1.079, 0.257, 0.223

CCc1ccccc1/C(C)=N\c1cnnnc1, C13H14N4:

31
C13H14N4
C -2.0978 -0.4783 1.6070
C -1.0833 -1.2838 0.7959
C 0.3212 -0.7407 0.8979
C 0.8945 -0.5768 2.1627
C 2.1851 -0.0972 2.3237
C 2.9520 0.2164 1.2060
C 2.4121 0.0385 -0.0575
C 1.0994 -0.4192 -0.2219
C 0.6025 -0.5631 -1.6244
C 1.2927 -1.5855 -2.4729
N -0.3511 0.1088 -2.1527
C -1.0247 1.1019 -1.4404
C -0.4335 2.1778 -0.7919
N -1.1551 3.1152 -0.1755
N -2.4751 3.0454 -0.1698
N -3.1083 2.0732 -0.8093
C -2.4124 1.1307 -1.4407
H -2.0711 0.5770 1.3398
H -1.8977 -0.5532 2.6743
H -3.1072 -0.8463 1.4313
H -1.3929 -1.3242 -0.2475
H -1.0804 -2.3168 1.1524
H 0.3122 -0.8330 3.0377
H 2.5942 0.0263 3.3161
H 3.9591 0.5910 1.3179
H 3.0041 0.2760 -0.9321
H 0.9035 -1.5558 -3.4858
H 2.3686 -1.4114 -2.4799
H 1.1374 -2.5768 -2.0440
H 0.6389 2.3121 -0.7617
H -2.9870 0.3717 -1.9547

Vibrational wavenumbers, cm⁻¹: 34, 53, 67, 99, 113, 132, 151, 171, 177, 219, 234, 286, 297, 349, 380, 386, 420, 463, 507, 542, 555, 589, 635, 666, 674, 710, 759, 774, 781, 796, 803, 864, 889, 934, 957, 970, 971, 989, 1005, 1014, 1043, 1049, 1070, 1083, 1088, 1092, 1104, 1157, 1180, 1201, 1221, 1268, 1278, 1302, 1318, 1330, 1369, 1386, 1392, 1409, 1421, 1475, 1476, 1485, 1499, 1503, 1514, 1528, 1554, 1596, 1620, 1648, 1696, 3038, 3040, 3049, 3096, 3106, 3126, 3130, 3160, 3173, 3182, 3191, 3196, 3197, 3210
Zero-point energy: 6.798 eV
Entropy at 298.15 K (vibrations below 60 cm^-1 counted as 60): 515.3 J/(mol K)
Rotational constants (GHz): 0.703, 0.405, 0.359

Cc1ccc(C(=O)CCC(=O)CF)cc1, C12H13FO2:

28
C12H13FO2
C 2.6679 -2.5720 3.3981
C 1.9006 -1.8549 2.3253
C 0.9526 -2.5390 1.5568
C 0.2327 -1.8892 0.5701
C 0.4444 -0.5301 0.3211
C -0.3468 0.1311 -0.7515
O -1.1905 -0.4837 -1.3770
C -0.0814 1.5916 -1.0608
C -0.9518 2.0560 -2.2112
C -2.4110 2.0218 -1.8259
O -2.7936 2.1901 -0.6907
C -3.4309 1.7503 -2.9099
F -2.9167 2.0073 -4.1678
C 1.3865 0.1581 1.0824
C 2.1051 -0.5012 2.0744
H 3.4179 -1.9238 3.8457
H 3.1715 -3.4498 2.9942
H 1.9992 -2.9131 4.1883
H 0.7827 -3.5924 1.7397
H -0.5012 -2.4143 -0.0242
H -0.2885 2.1775 -0.1639
H 0.9764 1.7208 -1.2951
H -0.7121 3.0863 -2.4848
H -0.7974 1.4464 -3.0983
H -4.3073 2.3742 -2.7515
H -3.7067 0.6969 -2.8558
H 1.5654 1.2103 0.9125
H 2.8331 0.0447 2.6597

Vibrational wavenumbers, cm⁻¹: 11, 16, 34, 40, 70, 96, 111, 126, 205, 241, 271, 295, 351, 359, 411, 430, 462, 472, 503, 565, 594, 644, 650, 716, 724, 769, 816, 831, 860, 874, 965, 981, 998, 1005, 1010, 1028, 1040, 1065, 1080, 1090, 1131, 1179, 1200, 1214, 1239, 1244, 1263, 1282, 1332, 1338, 1384, 1388, 1411, 1418, 1440, 1452, 1462, 1482, 1494, 1502, 1551, 1620, 1660, 1733, 1780, 3042, 3051, 3058, 3069, 3100, 3108, 3129, 3131, 3139, 3175, 3179, 3202, 3209
Zero-point energy: 6.112 eV
Entropy at 298.15 K (vibrations below 60 cm^-1 counted as 60): 518.3 J/(mol K)
Rotational constants (GHz): 2.008, 0.229, 0.221

O=C(O)n1nnnc1CCO, C4H6N4O3:

17
C4H6N4O3
O -1.3180 0.0591 2.3622
C -1.9036 0.4946 1.4233
O -3.1334 0.9777 1.4324
N -1.3061 0.5424 0.1276
N -1.9887 1.0432 -0.9332
N -1.2122 0.9576 -1.9434
N -0.0152 0.4082 -1.5859
C -0.0795 0.1545 -0.2987
C 0.9959 -0.4544 0.5263
C 2.2612 -0.6773 -0.2928
O 2.0644 -1.5879 -1.3507
H -3.3746 1.2634 0.5363
H 0.6351 -1.4018 0.9282
H 1.1966 0.1914 1.3820
H 2.6370 0.2801 -0.6615
H 3.0193 -1.1105 0.3553
H 1.5217 -1.1402 -2.0074

Vibrational wavenumbers, cm⁻¹: 44, 89, 133, 155, 169, 227, 288, 323, 441, 464, 513, 605, 642, 666, 691, 722, 761, 772, 878, 955, 1006, 1071, 1097, 1108, 1121, 1202, 1220, 1250, 1278, 1353, 1357, 1405, 1408, 1437, 1445, 1481, 1512, 1561, 1894, 3038, 3063, 3107, 3119, 3671, 3793
Zero-point energy: 3.381 eV
Entropy at 298.15 K (vibrations below 60 cm^-1 counted as 60): 407.4 J/(mol K)
Rotational constants (GHz): 2.067, 0.811, 0.603

OCc1cnc(F)nc1, C5H5FN2O:

14
C5H5FN2O
O 0.3403 0.4316 -2.5241
C 0.2929 -0.6565 -1.6178
C 0.0069 -0.2222 -0.2082
C 0.7649 -0.6470 0.8720
N 0.5145 -0.2703 2.1301
C -0.5076 0.5459 2.2612
F -0.7721 0.9275 3.4971
N -1.3083 1.0438 1.3375
C -1.0392 0.6463 0.0947
H 1.0593 1.0108 -2.2631
H 1.2195 -1.2361 -1.6389
H -0.5045 -1.3003 -1.9850
H 1.6076 -1.3137 0.7328
H -1.6743 1.0403 -0.6883

Vibrational wavenumbers, cm⁻¹: 37, 110, 204, 277, 347, 408, 423, 490, 523, 607, 662, 781, 816, 896, 950, 996, 1005, 1056, 1082, 1202, 1230, 1263, 1307, 1354, 1368, 1416, 1438, 1482, 1516, 1619, 1645, 3029, 3101, 3170, 3188, 3837
Zero-point energy: 2.779 eV
Entropy at 298.15 K (vibrations below 60 cm^-1 counted as 60): 363.7 J/(mol K)
Rotational constants (GHz): 4.957, 0.982, 0.852

N#CCCC(=O)SCc1cccs1, C9H9NOS2:

22
C9H9NOS2
N -1.1502 -2.9993 -3.7577
C -0.2936 -2.9415 -2.9838
C 0.7651 -2.8723 -1.9759
C 0.2164 -2.4601 -0.6122
C -0.2521 -1.0186 -0.6165
O 0.2493 -0.1700 -1.3142
S -1.5682 -0.7147 0.5170
C -1.6823 1.0918 0.3463
C -0.6743 1.8275 1.1585
C 0.5334 2.3192 0.7447
C 1.2592 2.9476 1.7937
C 0.5907 2.9147 2.9837
S -0.9213 2.1267 2.8348
H 1.2412 -3.8488 -1.9095
H 1.5088 -2.1499 -2.3067
H 1.0113 -2.5293 0.1325
H -0.5911 -3.1175 -0.2921
H -2.7016 1.3403 0.6356
H -1.5504 1.3137 -0.7103
H 0.8810 2.2196 -0.2721
H 2.2287 3.4043 1.6709
H 0.9000 3.3165 3.9333

Vibrational wavenumbers, cm⁻¹: 16, 30, 38, 55, 89, 132, 154, 199, 251, 286, 317, 354, 367, 487, 500, 538, 551, 566, 608, 675, 712, 716, 734, 762, 833, 855, 868, 881, 921, 937, 1008, 1009, 1059, 1090, 1097, 1146, 1211, 1222, 1253, 1276, 1290, 1365, 1388, 1396, 1450, 1467, 1473, 1477, 1577, 1738, 2300, 3057, 3078, 3080, 3111, 3132, 3140, 3217, 3230, 3256
Zero-point energy: 4.403 eV
Entropy at 298.15 K (vibrations below 60 cm^-1 counted as 60): 487.9 J/(mol K)
Rotational constants (GHz): 1.664, 0.282, 0.266